## Computed geometry and vibrations (gas phase, Å, at the energy minimum)

### CC(C)c1cccc(N(C)C)c1, C11H17N

Harmonic vibrations (cm^-1): 33, 55, 109, 140, 147, 181, 210, 234, 258, 285, 291, 328, 334, 413, 464, 474, 478, 551, 575, 643, 706, 711, 790, 844, 869, 881, 922, 932, 973, 980, 988, 1015, 1084, 1100, 1114, 1133, 1140, 1156, 1169, 1192, 1205, 1247, 1268, 1319, 1351, 1352, 1374, 1389, 1401, 1420, 1448, 1478, 1489, 1492, 1496, 1497, 1503, 1508, 1515, 1519, 1536, 1541, 1631, 1654, 2979, 2984, 3030, 3032, 3035, 3087, 3090, 3102, 3107, 3115, 3117, 3132, 3141, 3175, 3191, 3207, 3225
Zero-point energy: 7.023 eV
Entropy at 298.15 K (vibrations below 60 cm^-1 counted as 60): 462.6 J/(mol K)
Rotational constants (GHz): 1.503, 0.610, 0.482

29
C11H17N
C -1.98 -1.54 -0.35
H -1.80 -2.53 1.58
C -2.05 0.80 0.58
H 2.69 -0.89 -0.07
H -3.13 0.73 0.63
H 2.42 3.05 -0.31
C 2.74 2.39 0.51
H 0.44 3.00 1.23
H 2.54 0.19 -1.46
C 2.85 0.13 -0.41
C 0.76 1.00 0.46
C -1.30 -0.27 0.10
H -2.25 -2.74 -2.14
H -0.65 -2.02 -1.99
C -1.71 -1.84 -1.82
H -0.52 -2.93 0.44
H 3.83 2.29 0.47
H 2.50 2.87 1.45
H -2.01 -1.01 -2.45
C 0.09 -0.16 0.04
H -3.06 -1.38 -0.23
C -1.40 1.96 0.98
N 2.15 1.07 0.43
H -1.98 2.80 1.34
H -2.13 -3.63 0.23
C -1.59 -2.73 0.53
H 3.91 0.33 -0.35
C -0.02 2.07 0.92
H 0.65 -1.00 -0.34

### CC(C)c1cccc([SiH3])c1, C9H14Si

Harmonic vibrations (cm^-1): 17, 31, 121, 137, 151, 232, 233, 268, 303, 314, 389, 421, 462, 551, 573, 664, 686, 692, 725, 809, 812, 918, 927, 933, 935, 947, 958, 973, 974, 999, 1014, 1071, 1110, 1140, 1152, 1181, 1197, 1250, 1296, 1347, 1351, 1361, 1402, 1421, 1450, 1492, 1497, 1509, 1512, 1520, 1621, 1640, 2242, 2249, 2254, 3031, 3033, 3036, 3104, 3110, 3116, 3118, 3146, 3165, 3173, 3194
Zero-point energy: 5.434 eV
Entropy at 298.15 K (vibrations below 60 cm^-1 counted as 60): 435.2 J/(mol K)
Rotational constants (GHz): 2.167, 0.625, 0.544

24
C9H14Si
H -1.30 1.75 -0.93
H -0.11 1.32 -3.04
C -2.49 0.21 1.33
Si 2.70 -2.36 -1.19
H 2.75 -2.94 -2.55
C 0.70 -0.78 0.07
H 2.38 -3.42 -0.21
H 0.91 -1.38 0.96
H 0.34 2.06 2.10
H -2.94 0.92 0.63
H -2.69 -0.79 0.97
C -0.55 0.97 -0.97
C -0.73 1.88 1.99
C -0.99 0.47 1.47
H 1.59 -0.45 -3.18
H -1.21 2.02 2.96
C 1.39 -1.04 -1.11
C 1.09 -0.27 -2.24
H 4.03 -1.82 -0.86
H -2.99 0.34 2.29
H -1.13 2.62 1.30
C -0.27 0.21 0.17
H -0.60 -0.25 2.20
C 0.12 0.73 -2.17

### CCc1cccc(-c2ccc(C#N)cc2)c1, C15H13N

Harmonic vibrations (cm^-1): 26, 47, 58, 83, 126, 153, 161, 221, 256, 278, 318, 331, 391, 410, 461, 488, 519, 534, 551, 564, 626, 658, 688, 718, 744, 781, 792, 809, 853, 855, 865, 913, 928, 978, 989, 992, 996, 1017, 1038, 1056, 1081, 1092, 1125, 1130, 1188, 1200, 1216, 1226, 1272, 1295, 1322, 1322, 1340, 1348, 1364, 1413, 1430, 1472, 1496, 1504, 1514, 1521, 1552, 1602, 1635, 1654, 1660, 2279, 3038, 3045, 3086, 3119, 3120, 3165, 3173, 3185, 3193, 3195, 3202, 3211, 3212
Zero-point energy: 6.414 eV
Entropy at 298.15 K (vibrations below 60 cm^-1 counted as 60): 493.0 J/(mol K)
Rotational constants (GHz): 1.431, 0.230, 0.209

29
C15H13N
C -0.97 -0.42 -0.19
C -2.24 -0.20 -0.70
C 5.30 -0.58 1.63
H 3.50 -2.43 0.96
H -4.17 -1.06 -0.98
H -4.38 0.64 0.85
H 1.27 -2.03 -0.02
C -3.41 -0.99 -0.20
H -0.82 -1.19 0.55
C 1.91 -1.19 0.23
C 1.47 0.11 -0.03
H -3.41 1.00 -2.05
N 6.35 -0.77 2.09
H 0.76 1.96 -1.88
C 0.13 0.36 -0.60
C 4.00 -0.35 1.06
C -0.07 1.37 -1.54
H 1.99 2.19 0.09
H -1.49 2.37 -2.80
H -3.09 -2.01 0.02
H -4.86 -0.96 1.42
C 3.16 -1.43 0.77
C 2.32 1.18 0.27
C -2.42 0.82 -1.64
C -1.34 1.59 -2.06
C -4.02 -0.37 1.06
H 4.23 1.78 1.05
C 3.58 0.95 0.81
H -3.28 -0.31 1.85

### CCc1cccc([C@H]2CO2)c1, C10H12O

Harmonic vibrations (cm^-1): 29, 59, 122, 150, 163, 230, 306, 346, 356, 410, 474, 532, 583, 633, 714, 721, 792, 806, 854, 864, 918, 919, 935, 991, 994, 1017, 1025, 1074, 1094, 1103, 1117, 1153, 1174, 1185, 1187, 1262, 1272, 1285, 1330, 1344, 1360, 1412, 1432, 1482, 1495, 1504, 1515, 1520, 1534, 1640, 1659, 3038, 3043, 3084, 3106, 3118, 3120, 3136, 3168, 3174, 3176, 3198, 3205
Zero-point energy: 5.309 eV
Entropy at 298.15 K (vibrations below 60 cm^-1 counted as 60): 418.3 J/(mol K)
Rotational constants (GHz): 1.843, 0.739, 0.570

23
C10H12O
H -0.18 0.16 4.22
H -1.63 -2.12 -1.99
H -0.94 0.98 2.85
C -0.39 -0.28 -0.08
C -0.22 0.19 -1.38
C -1.28 0.01 -2.40
C 1.81 0.49 0.50
H 0.74 1.30 3.24
C 0.97 0.83 -1.73
O -2.60 -0.23 -1.92
C 0.62 -0.14 0.87
C -1.93 -1.28 -2.62
H 1.32 -1.07 2.66
H -1.33 -0.75 0.18
H 2.91 1.46 -1.06
H 1.10 1.21 -2.73
H -2.34 -1.53 -3.59
H -0.36 -1.40 2.29
C -0.02 0.52 3.21
C 0.40 -0.62 2.28
H -1.24 0.69 -3.25
H 2.60 0.60 1.23
C 1.98 0.97 -0.79